## Computed vibrations of O=S(=O)(Nc1cnnnc1)c1ccncc1, C8H7N5O2S (gas phase, harmonic)

Frequencies (harmonic, cm-1): 22, 26, 50, 108, 142, 184, 192, 280, 287, 315, 329, 378, 381, 422, 488, 501, 532, 574, 603, 662, 665, 671, 736, 746, 778, 832, 845, 888, 910, 926, 957, 973, 988, 1004, 1009, 1072, 1087, 1090, 1100, 1129, 1207, 1215, 1239, 1253, 1287, 1348, 1352, 1406, 1434, 1436, 1464, 1515, 1587, 1604, 1610, 1620, 3170, 3187, 3190, 3215, 3222, 3227, 3569
Zero-point energy: 420.1 kJ/mol
Entropy at 298.15 K (vibrations below 60 cm^-1 counted as 60): 476.8 J/(mol K)
Rotational constants (GHz): 0.714, 0.399, 0.319